Electron affinities of radicals, computed (gas phase, 298.15 K, from a machine-learned potential, ±0.018 eV)

radical	anion	electron affinity (eV)
[NH]C1CC1CO	[NH-]C1CC1CO	1.323
NC1CC1C[O]	NC1CC1C[O-]	1.889
C=CC([S])OC=CO	C=CC([S-])OC=CO	2.888